**Bonds broken and formed, calculated (isolated molecules, 298.15 K, bond dissociation enthalpies in kcal/mol, machine-learned potential, ±0.5 kcal/mol)**

C=CC(=C)c1ccc(OC)cc1 + Cl (hydrogen chloride) -> C=CC(=C)c1ccc(OC)cc1Cl + [H][H] (hydrogen); broken C-H in C=CC(=C)c1ccc(OC)cc1 112.9, Cl-H in Cl (hydrogen chloride) 103.0; formed C-Cl in C=CC(=C)c1ccc(OC)cc1Cl 97.1, H-H in [H][H] (hydrogen) 104.1; ΔH 215.9 - 201.2 = 14.7 kcal/mol

CCCCS + Br (hydrogen bromide) -> SCBr + CCC (propane); broken C-C in CCCCS 83.1, Br-H in Br (hydrogen bromide) 87.2; formed C-Br in SCBr 62.3, C-H in CCC (propane) 101.4; ΔH 170.3 - 163.7 = 6.6 kcal/mol

C=Cc1ccc(C2CO2)o1 + C (methane) -> Cc1ccc(C2CO2)o1 + C=C (ethylene); broken C-C in C=Cc1ccc(C2CO2)o1 126.0, C-H in C (methane) 104.7; formed C-C in Cc1ccc(C2CO2)o1 112.6, C-H in C=C (ethylene) 110.5; ΔH 230.7 - 223.1 = 7.6 kcal/mol